## Calculated conformers (isolated molecules, atoms numbered as in the SMILES, hydrogens last, from a machine-learned potential, ±0.1 kcal/mol)

### CP(C)CC(=O)OC(=O)CF

| conformer | shape | ΔE (kcal/mol) |
| --- | --- | --- |
| 1 | C1-P2-C4-C5 -57°; P2-C4-C5-O6 83°; C4-C5-O7-C8 180°; C5-O7-C8-O9 -161°; O7-C8-C10-F11 164° | 0.00 |
| 2 | C1-P2-C4-C5 59°; P2-C4-C5-O6 -84°; C4-C5-O7-C8 -171°; C5-O7-C8-O9 -170°; O7-C8-C10-F11 169° | 0.14 |
| 3 | C1-P2-C4-C5 172°; P2-C4-C5-O6 -119°; C4-C5-O7-C8 36°; C5-O7-C8-O9 22°; O7-C8-C10-F11 -173° | 0.15 |
| 4 | C1-P2-C4-C5 -42°; P2-C4-C5-O6 91°; C4-C5-O7-C8 -45°; C5-O7-C8-O9 -8°; O7-C8-C10-F11 179° | 0.45 |
| 5 | C1-P2-C4-C5 -73°; P2-C4-C5-O6 90°; C4-C5-O7-C8 -169°; C5-O7-C8-O9 -131°; O7-C8-C10-F11 17° | 0.57 |

### NNc1ncc(OC(F)(F)F)c(C=O)n1

| conformer | shape | ΔE (kcal/mol) |
| --- | --- | --- |
| 1 | H16-N1-N2-C3 71°; N1-N2-C3-N4 171°; C5-C6-O7-C8 87°; C6-O7-C8-F9 173°; C6-C12-C13-O14 4° | 0.00 |
| 2 | H16-N1-N2-C3 -40°; N1-N2-C3-N4 -11°; C5-C6-O7-C8 -87°; C6-O7-C8-F9 -53°; C6-C12-C13-O14 -3° | 0.03 |
| 3 | H16-N1-N2-C3 39°; N1-N2-C3-N4 -170°; C5-C6-O7-C8 -86°; C6-O7-C8-F9 -60°; C6-C12-C13-O14 -179° | 0.85 |
| 4 | H16-N1-N2-C3 39°; N1-N2-C3-N4 13°; C5-C6-O7-C8 3°; C6-O7-C8-F9 -62°; C6-C12-C13-O14 0° | 1.95 |

### CC(C)(C)c1ccc(CC(=O)O)cc1

| conformer | shape | ΔE (kcal/mol) |
| --- | --- | --- |
| 1 | C1-C2-C5-C6 -1°; C7-C8-C9-C10 92°; C8-C9-C10-O11 97°; C9-C10-O12-H28 177° | 0.00 |
| 2 | C1-C2-C5-C6 -1°; C7-C8-C9-C10 -94°; C8-C9-C10-O11 99°; C9-C10-O12-H28 177° | 0.03 |
| 3 | C1-C2-C5-C6 0°; C7-C8-C9-C10 89°; C8-C9-C10-O11 1°; C9-C10-O12-H28 -180° | 0.42 |
| 4 | C1-C2-C5-C6 58°; C7-C8-C9-C10 84°; C8-C9-C10-O11 -163°; C9-C10-O12-H28 -4° | 2.71 |
| 5 | C1-C2-C5-C6 0°; C7-C8-C9-C10 89°; C8-C9-C10-O11 0°; C9-C10-O12-H28 0° | 5.45 |

### C=C(C)[C@@H]1CC[C@@H](P(C)C)C1

| conformer | shape | ΔE (kcal/mol) |
| --- | --- | --- |
| 1 | C1-C2-C4-C5 -1°; C6-C7-P8-C9 -68° | 0.00 |
| 2 | C1-C2-C4-C5 104°; C6-C7-P8-C9 -76° | 0.44 |
| 3 | C1-C2-C4-C5 107°; C6-C7-P8-C9 -173° | 0.88 |
| 4 | C1-C2-C4-C5 0°; C6-C7-P8-C9 76° | 0.96 |
| 5 | C1-C2-C4-C5 124°; C6-C7-P8-C9 179° | 1.21 |

### O=C(Nc1cncc2c1CCCC2)c1cncs1

| conformer | shape | ΔE (kcal/mol) |
| --- | --- | --- |
| 1 | O1-C2-N3-C4 5°; C2-N3-C4-C5 120°; O1-C2-C14-C15 169° | 0.00 |
| 2 | O1-C2-N3-C4 1°; C2-N3-C4-C5 12°; O1-C2-C14-C15 -168° | 0.53 |
| 3 | O1-C2-N3-C4 0°; C2-N3-C4-C5 -4°; O1-C2-C14-C15 1° | 1.05 |
| 4 | O1-C2-N3-C4 -6°; C2-N3-C4-C5 -114°; O1-C2-C14-C15 12° | 1.19 |
| 5 | O1-C2-N3-C4 160°; C2-N3-C4-C5 -51°; O1-C2-C14-C15 155° | 2.43 |

### O=C(OCCO)[C@@H](O)C(F)(F)F

| conformer | shape | ΔE (kcal/mol) |
| --- | --- | --- |
| 1 | O1-C2-O3-C4 -2°; C2-O3-C4-C5 -177°; O3-C4-C5-O6 -65°; C4-C5-O6-H17 66°; O1-C2-C7-O8 -9°; hydrogen bond O8-H···O1 2.05 Å | 0.00 |
| 2 | O1-C2-O3-C4 -3°; C2-O3-C4-C5 88°; O3-C4-C5-O6 65°; C4-C5-O6-H17 -62°; O1-C2-C7-O8 -14°; hydrogen bond O8-H···O1 2.08 Å | 0.76 |
| 3 | O1-C2-O3-C4 -1°; C2-O3-C4-C5 174°; O3-C4-C5-O6 -71°; C4-C5-O6-H17 169°; O1-C2-C7-O8 -12°; hydrogen bond O8-H···O1 2.05 Å | 1.15 |
| 4 | O1-C2-O3-C4 -2°; C2-O3-C4-C5 81°; O3-C4-C5-O6 66°; C4-C5-O6-H17 -173°; O1-C2-C7-O8 -13°; hydrogen bond O8-H···O1 2.07 Å | 1.27 |
| 5 | O1-C2-O3-C4 4°; C2-O3-C4-C5 83°; O3-C4-C5-O6 62°; C4-C5-O6-H17 -69°; O1-C2-C7-O8 148° | 1.99 |